**Computed bond strengths of C=C(C)C1C=C1 (gas phase, 298.15 K, ±1.8 kJ/mol)**

bond	radicals formed	bond dissociation enthalpy (kJ/mol)
C-H	[CH]=C(C)C1C=C1 + [H] (hydrogen atom)	470.7
C-H	C=C(C)C1[C]=C1 + [H] (hydrogen atom)	437.0
C-C	C=[C]C + [CH]1C=C1	418.9
C-C	C=[C]C1C=C1 + [CH3] (methyl radical)	415.8
C-H	C=C(C)[C]1C=C1 + [H] (hydrogen atom)	380.5
C-H	[CH2]C(=C)C1C=C1 + [H] (hydrogen atom)	366.1